**Conformers (calculated, isolated molecules, atoms numbered as in the SMILES, hydrogens last, machine-learned potential, ±0.4 kJ/mol)**

Br/C=C\C=C/c1cccs1:

conformer: shape | energy above the lowest (kJ/mol)
1: C2-C3-C4-C5 180°; C4-C5-C6-C7 180° | 0.00
2: C2-C3-C4-C5 -171°; C4-C5-C6-C7 34° | 2.11
3: C2-C3-C4-C5 -56°; C4-C5-C6-C7 -28° | 20.92

Br/C=C\C=C\c1cccs1:

1: C2-C3-C4-C5 -180°; C4-C5-C6-C7 -179° | 0.00
2: C2-C3-C4-C5 179°; C4-C5-C6-C7 0° | 4.15
3: C2-C3-C4-C5 -17°; C4-C5-C6-C7 178° | 16.94
4: C2-C3-C4-C5 20°; C4-C5-C6-C7 7° | 22.07

C#C/C=C/C=C/C#C:

1: C3-C4-C5-C6 180° | 0.00
2: C3-C4-C5-C6 -29° | 14.08

C#C/C=C\C=C/C#C:

1: C3-C4-C5-C6 180° | 0.00
2: C3-C4-C5-C6 -50° | 23.98

C#C/C=C\C=C\C#C:

1: C3-C4-C5-C6 180° | 0.00
2: C3-C4-C5-C6 4° | 14.00

C#C/C=C/C=C/C1CC1:

1: C3-C4-C5-C6 -179°; C5-C6-C7-C8 87° | 0.00
2: C3-C4-C5-C6 31°; C5-C6-C7-C8 89° | 12.86
3: C3-C4-C5-C6 29°; C5-C6-C7-C8 44° | 15.21